Relaxed molecules, calculated positions (Å). Atoms in the order of the SMILES, hydrogens last

**C/N=C(\CCc1ccccc1)OC**

28
C/N=C(\CCc1ccccc1)OC
C -2.21 0.76 0.16
N -1.26 1.43 -0.72
C -0.57 0.73 -1.52
C -0.56 -0.76 -1.73
C 0.70 -1.41 -1.13
C 0.78 -1.20 0.36
C 0.21 -2.12 1.24
C 0.21 -1.89 2.61
C 0.78 -0.73 3.12
C 1.36 0.19 2.25
C 1.36 -0.04 0.89
O 0.35 1.31 -2.32
C 0.49 2.72 -2.17
H -2.94 0.16 -0.38
H -1.69 0.12 0.88
H -2.75 1.53 0.72
H -0.58 -0.95 -2.80
H -1.45 -1.20 -1.28
H 1.58 -0.99 -1.61
H 0.68 -2.48 -1.35
H -0.24 -3.02 0.85
H -0.24 -2.61 3.28
H 0.78 -0.54 4.19
H 1.81 1.10 2.64
H 1.81 0.68 0.21
H 1.27 3.02 -2.86
H -0.45 3.22 -2.40
H 0.77 2.97 -1.14

Bonds of each atom but hydrogen, with their lengths:
C1: N2 1.46, H14 1.09, H15 1.09, H16 1.09
N2: C1 1.46, C3 1.27
C3: N2 1.27, C4 1.50, O12 1.35
C4: C3 1.50, C5 1.54, H17 1.09, H18 1.09
C5: C4 1.54, C6 1.51, H19 1.09, H20 1.09
C6: C5 1.51, C7 1.39, C11 1.40
C7: C6 1.39, C8 1.39, H21 1.08
C8: C7 1.39, C9 1.39, H22 1.08
C9: C8 1.39, C10 1.39, H23 1.09
C10: C9 1.39, C11 1.38, H24 1.09
C11: C6 1.40, C10 1.38, H25 1.09
O12: C3 1.35, C13 1.42
C13: O12 1.42, H26 1.08, H27 1.09, H28 1.10

Double bond: N2=C3
Aromatic bonds: C6:C7, C6:C11, C7:C8, C8:C9, C9:C10, C10:C11

N2=C3 E: C1 and O12 on opposite sides

**C=C(C)CC(=O)CC(F)F**

20
C=C(C)CC(=O)CC(F)F
C 0.59 -0.78 2.26
C 0.59 -1.05 0.96
C 1.84 -1.12 0.14
C -0.70 -1.30 0.21
C -0.90 -0.28 -0.89
O -0.84 -0.57 -2.06
C -1.16 1.15 -0.44
C -0.63 2.14 -1.43
F 0.73 2.13 -1.40
F -1.02 3.40 -1.08
H -0.33 -0.74 2.83
H 1.52 -0.61 2.79
H 1.83 -0.36 -0.65
H 2.72 -0.96 0.76
H 1.93 -2.09 -0.36
H -0.69 -2.28 -0.26
H -1.54 -1.24 0.90
H -2.25 1.28 -0.36
H -0.72 1.35 0.53
H -0.94 1.96 -2.46

Bonds of each atom but hydrogen, with their lengths:
C1: C2 1.33, H11 1.08, H12 1.08
C2: C1 1.33, C3 1.50, C4 1.51
C3: C2 1.50, H13 1.10, H14 1.09, H15 1.09
C4: C2 1.51, C5 1.51, H16 1.09, H17 1.09
C5: C4 1.51, O6 1.21, C7 1.52
O6: C5 1.21
C7: C5 1.52, C8 1.50, H18 1.10, H19 1.08
C8: C7 1.50, F9 1.36, F10 1.36, H20 1.09
F9: C8 1.36
F10: C8 1.36

Double bonds: C1=C2, C5=O6